Computed geometry (isolated molecules, Å, at the energy minimum)

FC(F)(F)OCOC(=S)COc1ccccc1, C10H9F3O3S:

Rotational constants (GHz): 0.452, 0.386, 0.254

26
FC(F)(F)OCOC(=S)COc1ccccc1
H -0.0325 -0.7589 3.0529
H 0.3558 2.1055 -0.1123
C -0.2367 1.6042 0.6390
C -1.0441 -2.3625 -1.7202
O 0.2798 -2.5004 -1.9676
C 0.3077 0.6296 1.4683
H 1.8324 -1.5754 -2.8432
C -2.3795 1.3129 1.7244
O 1.6129 0.2180 1.4212
H 2.4321 1.8666 0.4544
C 2.4223 0.7768 0.4219
S 2.4710 1.2066 -2.3059
F -1.6926 -1.8682 -2.7781
O 1.4128 -0.8106 -0.9761
F -1.2929 -1.5534 -0.6976
H -3.4224 1.5763 1.8216
C -1.8184 0.3406 2.5512
H 3.4318 0.4191 0.6221
C 0.9742 -1.3166 -2.2326
C -0.4827 -0.0030 2.4262
F -1.5257 -3.5580 -1.4530
C 2.0561 0.3468 -0.9864
H -2.4262 -0.1541 3.2955
C -1.5847 1.9371 0.7759
H 0.3546 -0.5718 -2.7287
H -2.0051 2.6928 0.1274

FC(F)(F)c1ccc(CC(=S)OC[SiH3])cc1, C10H11F3OSSi:

Rotational constants (GHz): 0.682, 0.188, 0.163

27
FC(F)(F)c1ccc(CC(=S)OC[SiH3])cc1
C -2.1151 3.6087 -0.7211
C -1.1414 -0.0375 -0.7816
Si 0.2782 -2.9040 3.0934
H 1.6153 -1.1469 -2.3712
F -3.4354 3.4035 -0.7801
C -0.0679 2.4174 -1.5224
H 1.6553 1.3001 -2.1376
C -1.8791 1.1235 -0.5919
H -0.8120 -1.9208 3.2183
H 2.4723 -2.8981 1.8695
S 3.3672 -1.0870 -0.1501
C -1.3400 2.3492 -0.9653
F -1.8574 4.1208 0.4922
H -1.5580 -0.9928 -0.4924
C 0.1326 0.0164 -1.3433
C 0.6636 1.2521 -1.7085
C 1.6267 -2.2159 1.9737
F -1.8188 4.5605 -1.6123
O 1.0328 -1.9980 0.6787
H 2.0289 -1.2709 2.3438
H -2.8701 1.0766 -0.1645
H 0.2973 -2.0977 -1.6554
C 0.9536 -1.2388 -1.5155
C 1.7920 -1.4729 -0.2837
H -0.2452 -4.1598 2.5272
H 0.8809 -3.1600 4.4145
H 0.3437 3.3724 -1.8146

FC(F)(F)c1ccc(COC(=S)C[SiH3])cc1, C10H11F3OSSi:

Rotational constants (GHz): 0.761, 0.203, 0.187

27
FC(F)(F)c1ccc(COC(=S)C[SiH3])cc1
H 1.9465 -0.2735 3.0972
H -0.9204 1.3787 -2.4908
H -4.2502 0.8618 -1.1058
O -1.8520 -1.2619 -0.9297
H 0.7535 -0.7744 -1.6731
S -2.8555 -0.0643 1.2066
F 3.6571 1.4460 2.6737
Si -2.2050 1.8995 -1.9872
H 2.7725 0.5015 -1.0309
H -1.9687 2.7823 -0.8330
H -2.8867 2.6441 -3.0625
C 1.0195 -0.6708 -0.6297
C -2.6559 -0.3374 -0.3908
F 4.0262 1.8933 0.5978
C 1.6885 -0.3934 2.0554
C -3.3082 0.4564 -1.4675
F 4.7995 0.0832 1.4639
C 2.4842 0.1804 1.0716
C 0.5484 -1.0987 1.6904
C 3.7395 0.9062 1.4538
C 0.2108 -1.2469 0.3493
H -3.4856 -0.1714 -2.3418
H -0.0947 -1.5181 2.4515
H -1.5767 -2.3470 0.8155
C -1.0066 -2.0291 -0.0549
C 2.1518 0.0464 -0.2730
H -0.7317 -2.8926 -0.6560

FC(F)COC(=S)CC1CCC1, C8H12F2OS:

Rotational constants (GHz): 1.200, 0.451, 0.385

24
FC(F)COC(=S)CC1CCC1
F 1.3368 -3.5975 -2.5206
S -2.0238 -1.0114 -1.5452
F 2.1426 -2.2690 -0.9780
H 0.2301 -2.8067 -1.0604
C -0.1070 2.1559 1.8365
H 0.6824 2.9028 1.8782
H -0.3155 2.0515 -1.1153
H 1.6263 -1.1344 -3.2116
C -0.0012 1.0497 0.7646
C -0.5528 0.0511 1.8071
C -0.7713 1.2466 -0.5347
O 0.4743 -0.1952 -1.8552
C 0.7402 -1.3621 -2.6258
C 1.0442 -2.5367 -1.7274
H -1.8052 1.5029 -0.3162
H 1.0444 0.8284 0.5482
H -0.1306 -0.9513 1.8267
H -0.1049 -1.6021 -3.2671
H 0.8761 0.8290 3.2734
H -1.6385 -0.0224 1.7331
H -1.0728 2.6585 1.7736
H -0.7932 1.1744 3.7590
C -0.7535 -0.0076 -1.3530
C -0.1269 1.0457 2.9100

FCC(=S)OCS, C3H5FOS2:

Rotational constants (GHz): 3.510, 0.960, 0.843

12
FCC(=S)OCS
S -1.9875 0.7005 -1.6955
S -0.6364 0.7482 1.6616
F 0.9793 -1.6212 2.3932
C 1.0305 -1.3911 1.0493
H 0.6155 -2.2509 0.5222
H -2.4663 0.9538 -0.4721
H 2.0697 -1.2560 0.7483
H 0.2404 1.2283 -2.2361
H -0.2244 1.9672 -0.6722
O 0.4159 0.0054 -0.6567
C 0.2445 -0.1655 0.6554
C -0.2813 1.0812 -1.2972